## Bond strengths, computed (gas phase, 298.15 K, some bonds left out, ±2 kJ/mol)

### c1ccc(Cc2ccco2)cc1

bond: radicals formed | bond dissociation enthalpy (kJ/mol)
C-C: [c]1ccccc1 + [CH2]c1ccco1 | 366
C-C: [CH2]c1ccccc1 + [c]1ccco1 | 418
C-H: [c]1ccc(Cc2ccco2)cc1 + [H] | 472
C-H: [c]1cccc(Cc2ccco2)c1 + [H] | 471
C-H: [c]1ccccc1Cc1ccco1 + [H] | 472
C-H: [CH](c1ccccc1)c1ccco1 + [H] | 330
C-H: [c]1ccoc1Cc1ccccc1 + [H] | 504
C-H: [c]1coc(Cc2ccccc2)c1 + [H] | 501
C-H: [c]1ccc(Cc2ccccc2)o1 + [H] | 500

### c1ccc(Cc2cccs2)cc1

C-C: [c]1ccccc1 + [CH2]c1cccs1 | 367
C-C: [CH2]c1ccccc1 + [c]1cccs1 | 400
C-H: [c]1ccc(Cc2cccs2)cc1 + [H] | 472
C-H: [c]1cccc(Cc2cccs2)c1 + [H] | 470
C-H: [c]1ccccc1Cc1cccs1 + [H] | 472
C-H: [CH](c1ccccc1)c1cccs1 + [H] | 336
C-H: [c]1ccsc1Cc1ccccc1 + [H] | 482
C-H: [c]1csc(Cc2ccccc2)c1 + [H] | 482
C-H: [c]1ccc(Cc2ccccc2)s1 + [H] | 491

### CC#CCC(=O)Oc1ccccc1

C-C: [CH3] + [C]#CCC(=O)Oc1ccccc1 | 529
C-C: [C]#CC + [CH2]C(=O)Oc1ccccc1 | 495
C-O: CC#CC[C]=O + [O]c1ccccc1 | 317
C-O: CC#CCC([O])=O + [c]1ccccc1 | 418
C-H: [CH2]C#CCC(=O)Oc1ccccc1 + [H] | 383
C-H: CC#C[CH]C(=O)Oc1ccccc1 + [H] | 353
C-H: CC#CCC(=O)Oc1[c]cccc1 + [H] | 476
C-H: CC#CCC(=O)Oc1c[c]ccc1 + [H] | 472
C-H: CC#CCC(=O)Oc1cc[c]cc1 + [H] | 474

### CC(=O)CCC(=O)Oc1ccccc1

C-C: [CH3] + O=[C]CCC(=O)Oc1ccccc1 | 360
C-C: C[C]=O + [CH2]CC(=O)Oc1ccccc1 | 358
C-C: [CH2]C(C)=O + [CH2]C(=O)Oc1ccccc1 | 346
C-O: CC(=O)CC[C]=O + [O]c1ccccc1 | 325
C-O: CC(=O)CCC([O])=O + [c]1ccccc1 | 425
C-H: [CH2]C(=O)CCC(=O)Oc1ccccc1 + [H] | 404
C-H: CC(=O)[CH]CC(=O)Oc1ccccc1 + [H] | 397
C-H: CC(=O)C[CH]C(=O)Oc1ccccc1 + [H] | 402
C-H: CC(=O)CCC(=O)Oc1[c]cccc1 + [H] | 480
C-H: CC(=O)CCC(=O)Oc1c[c]ccc1 + [H] | 472
C-H: CC(=O)CCC(=O)Oc1cc[c]cc1 + [H] | 474

### CC(=O)OCC(=O)Oc1ccccc1

C-C: [CH3] + O=[C]OCC(=O)Oc1ccccc1 | 404
C-O: C[C]=O + [O]CC(=O)Oc1ccccc1 | 427
C-O: CC([O])=O + [CH2]C(=O)Oc1ccccc1 | 348
C-O: CC(=O)OC[C]=O + [O]c1ccccc1 | 321
C-O: CC(=O)OCC([O])=O + [c]1ccccc1 | 429
C-H: [CH2]C(=O)OCC(=O)Oc1ccccc1 + [H] | 413
C-H: CC(=O)O[CH]C(=O)Oc1ccccc1 + [H] | 390
C-H: CC(=O)OCC(=O)Oc1[c]cccc1 + [H] | 478
C-H: CC(=O)OCC(=O)Oc1c[c]ccc1 + [H] | 473
C-H: CC(=O)OCC(=O)Oc1cc[c]cc1 + [H] | 474

### CC(C)(C)CC(=O)Oc1ccccc1

C-C: [CH3] + C[C](C)CC(=O)Oc1ccccc1 | 364
C-C: C[C](C)C + [CH2]C(=O)Oc1ccccc1 | 348
C-O: CC(C)(C)C[C]=O + [O]c1ccccc1 | 317
C-O: CC(C)(C)CC([O])=O + [c]1ccccc1 | 417
C-H: [CH2]C(C)(C)CC(=O)Oc1ccccc1 + [H] | 430
C-H: CC(C)(C)[CH]C(=O)Oc1ccccc1 + [H] | 396
C-H: CC(C)(C)CC(=O)Oc1[c]cccc1 + [H] | 476
C-H: CC(C)(C)CC(=O)Oc1c[c]ccc1 + [H] | 472
C-H: CC(C)(C)CC(=O)Oc1cc[c]cc1 + [H] | 474

### CN(C)CC(=O)Oc1ccccc1

C-N: [CH3] + C[N]CC(=O)Oc1ccccc1 | 336
C-N: C[N]C + [CH2]C(=O)Oc1ccccc1 | 311
C-O: CN(C)C[C]=O + [O]c1ccccc1 | 310
C-H: [CH2]N(C)CC(=O)Oc1ccccc1 + [H] | 388
C-H: CN(C)[CH]C(=O)Oc1ccccc1 + [H] | 337
C-H: CN(C)CC(=O)Oc1[c]cccc1 + [H] | 476
C-H: CN(C)CC(=O)Oc1c[c]ccc1 + [H] | 472
C-H: CN(C)CC(=O)Oc1cc[c]cc1 + [H] | 474

### COCC(=O)Oc1ccccc1

C-O: [CH3] + [O]CC(=O)Oc1ccccc1 | 357
C-O: C[O] + [CH2]C(=O)Oc1ccccc1 | 332
C-O: COC[C]=O + [O]c1ccccc1 | 315
C-O: COCC([O])=O + [c]1ccccc1 | 424
C-H: [CH2]OCC(=O)Oc1ccccc1 + [H] | 407
C-H: CO[CH]C(=O)Oc1ccccc1 + [H] | 367
C-H: COCC(=O)Oc1[c]cccc1 + [H] | 476
C-H: COCC(=O)Oc1c[c]ccc1 + [H] | 473
C-H: COCC(=O)Oc1cc[c]cc1 + [H] | 475